Acidities (calculated, gas phase, 298.15 K, ±2 kJ/mol)

C=CC(C=O)c1cccs1

| ion formed | atom | deprotonation enthalpy (kJ/mol) |
| --- | --- | --- |
| C=C[C-](C=O)c1cccs1 | C | 1407 |

N#CCOCC(=O)O

| ion formed | atom | deprotonation enthalpy (kJ/mol) |
| --- | --- | --- |
| N#CCOCC(=O)[O-] | O | 1385 |
| N#CCO[CH-]C(=O)O | C | 1493 |
| N#C[CH-]OCC(=O)O | C | 1507 |

N#CCC(=O)C(=O)Oc1ccccc1

| ion formed | atom | deprotonation enthalpy (kJ/mol) |
| --- | --- | --- |
| N#C[CH-]C(=O)C(=O)Oc1ccccc1 | C | 1359 |

N#Cc1ccc(COP(=O)(O)O)cc1

| ion formed | atom | deprotonation enthalpy (kJ/mol) |
| --- | --- | --- |
| N#Cc1ccc(COP(=O)([O-])O)cc1 | O | 1334 |